Calculated bond dissociation enthalpy by substituent (isolated molecules, 298.15 K, ±0.6 kcal/mol):

substituent,molecule,product,bond dissociation enthalpy (kcal/mol)
4-methoxyphenyl,COc1ccc(CN(C=O)Cc2cccs2)cc1,[CH2]c1ccc(OC)cc1 + O=C[N]Cc1cccs1,83.7
4-fluorophenyl,O=CN(Cc1ccc(F)cc1)Cc1cccs1,O=C[N]Cc1cccs1 + [CH2]c1ccc(F)cc1,83.9
4-pyridyl,O=CN(Cc1ccncc1)Cc1cccs1,O=C[N]Cc1cccs1 + [CH2]c1ccncc1,84.1
H,CN(C=O)Cc1cccs1,[CH3] + O=C[N]Cc1cccs1,93.7
nitro,O=CN(Cc1cccs1)C[N+](=O)[O-],O=C[N]Cc1cccs1 + [CH2][N+](=O)[O-],95.4
bromo,O=CN(CBr)Cc1cccs1,O=C[N]Cc1cccs1 + [CH2]Br,95.9
hydroxymethyl,O=CN(CCO)Cc1cccs1,O=C[N]Cc1cccs1 + [CH2]CO,96.7

substituent,molecule,product,bond dissociation enthalpy (kcal/mol)
trimethylsilyl,C[Si](C)(C)C(O)Cc1ccccc1,C[Si](C)(C)C([O])Cc1ccccc1 + [H],94.8
4-fluorophenyl,OC(Cc1ccccc1)c1ccc(F)cc1,[O]C(Cc1ccccc1)c1ccc(F)cc1 + [H],106.3
methoxymethyl,COCC(O)Cc1ccccc1,COCC([O])Cc1ccccc1 + [H],106.4
acetyl,CC(=O)C(O)Cc1ccccc1,CC(=O)C([O])Cc1ccccc1 + [H],106.4
cyclopropyl,OC(Cc1ccccc1)C1CC1,[O]C(Cc1ccccc1)C1CC1 + [H],106.4
hydroxy,OC(O)Cc1ccccc1,[O]C(O)Cc1ccccc1 + [H],106.6
dimethylamino,CN(C)C(O)Cc1ccccc1,CN(C)C([O])Cc1ccccc1 + [H],106.9
methoxy,COC(O)Cc1ccccc1,COC([O])Cc1ccccc1 + [H],106.9
vinyl,C=CC(O)Cc1ccccc1,C=CC([O])Cc1ccccc1 + [H],107.0
ethyl,CCC(O)Cc1ccccc1,CCC([O])Cc1ccccc1 + [H],107.1
methyl,CC(O)Cc1ccccc1,CC([O])Cc1ccccc1 + [H],107.3
cyanomethyl,N#CCC(O)Cc1ccccc1,N#CCC([O])Cc1ccccc1 + [H],107.6
fluoromethyl,OC(CF)Cc1ccccc1,[O]C(CF)Cc1ccccc1 + [H],107.7
chloromethyl,OC(CCl)Cc1ccccc1,[O]C(CCl)Cc1ccccc1 + [H],107.7
difluoromethyl,OC(Cc1ccccc1)C(F)F,[O]C(Cc1ccccc1)C(F)F + [H],108.3
cyano,N#CC(O)Cc1ccccc1,N#CC([O])Cc1ccccc1 + [H],108.9

substituent,molecule,product,bond dissociation enthalpy (kcal/mol)
methylthio,CSc1cccc(OCN(C)C)c1,CSc1cccc([O])c1 + [CH2]N(C)C,61.2
methoxy,COc1cccc(OCN(C)C)c1,COc1cccc([O])c1 + [CH2]N(C)C,61.7
tert-butyl,CN(C)COc1cccc(C(C)(C)C)c1,[CH2]N(C)C + CC(C)(C)c1cccc([O])c1,62.1
amino,CN(C)COc1cccc(N)c1,[CH2]N(C)C + Nc1cccc([O])c1,62.2
methyl,Cc1cccc(OCN(C)C)c1,Cc1cccc([O])c1 + [CH2]N(C)C,62.3
isopropyl,CC(C)c1cccc(OCN(C)C)c1,CC(C)c1cccc([O])c1 + [CH2]N(C)C,62.4
aminomethyl,CN(C)COc1cccc(CN)c1,[CH2]N(C)C + NCc1cccc([O])c1,62.5
benzyl,CN(C)COc1cccc(Cc2ccccc2)c1,[CH2]N(C)C + [O]c1cccc(Cc2ccccc2)c1,62.7
phenyl,CN(C)COc1cccc(-c2ccccc2)c1,[CH2]N(C)C + [O]c1cccc(-c2ccccc2)c1,63.1
acetoxy,CC(=O)Oc1cccc(OCN(C)C)c1,CC(=O)Oc1cccc([O])c1 + [CH2]N(C)C,63.3
vinyl,C=Cc1cccc(OCN(C)C)c1,C=Cc1cccc([O])c1 + [CH2]N(C)C,63.4
acetamido,CC(=O)Nc1cccc(OCN(C)C)c1,CC(=O)Nc1cccc([O])c1 + [CH2]N(C)C,63.6
carbamoyl,CN(C)COc1cccc(C(N)=O)c1,[CH2]N(C)C + NC(=O)c1cccc([O])c1,64.1
chloro,CN(C)COc1cccc(Cl)c1,[CH2]N(C)C + [O]c1cccc(Cl)c1,64.1
bromo,CN(C)COc1cccc(Br)c1,[CH2]N(C)C + [O]c1cccc(Br)c1,64.1
acetyl,CC(=O)c1cccc(OCN(C)C)c1,CC(=O)c1cccc([O])c1 + [CH2]N(C)C,64.3
methoxycarbonyl,COC(=O)c1cccc(OCN(C)C)c1,COC(=O)c1cccc([O])c1 + [CH2]N(C)C,64.4
carboxy,CN(C)COc1cccc(C(=O)O)c1,[CH2]N(C)C + [O]c1cccc(C(=O)O)c1,64.8
formyl,CN(C)COc1cccc(C=O)c1,[CH2]N(C)C + [O]c1cccc(C=O)c1,65.0
trifluoromethyl,CN(C)COc1cccc(C(F)(F)F)c1,[CH2]N(C)C + [O]c1cccc(C(F)(F)F)c1,65.0